Conformers, calculated (gas phase, atoms numbered as in the SMILES, hydrogens last, from a machine-learned potential, ±0.1 kcal/mol)

C#C/C(=C\C=C)C(=O)c1ccncc1

| conformer | shape | relative energy (kcal/mol) |
| --- | --- | --- |
| 1 | C3-C4-C5-C6 180°; C2-C3-C7-O8 154°; C3-C7-C9-C10 -32° | 0.00 |
| 2 | C3-C4-C5-C6 -180°; C2-C3-C7-O8 23°; C3-C7-C9-C10 -146° | 0.87 |
| 3 | C3-C4-C5-C6 14°; C2-C3-C7-O8 -150°; C3-C7-C9-C10 -152° | 3.79 |
| 4 | C3-C4-C5-C6 -7°; C2-C3-C7-O8 -151°; C3-C7-C9-C10 33° | 3.83 |

CN(C)[C@H]1N[C@H]1P(C)C

| conformer | shape | relative energy (kcal/mol) |
| --- | --- | --- |
| 1 | C1-N2-C4-N5 76°; N5-C6-P7-C8 13° | 0.00 |
| 2 | C1-N2-C4-N5 79°; N5-C6-P7-C8 -94° | 0.48 |
| 3 | C1-N2-C4-N5 -156°; N5-C6-P7-C8 -180° | 0.57 |
| 4 | C1-N2-C4-N5 -159°; N5-C6-P7-C8 179° | 1.32 |

CS[C@H](NNc1nnoc1S(C)(=O)=O)Oc1cccc(S)c1

| conformer | shape | relative energy (kcal/mol) |
| --- | --- | --- |
| 1 | C1-S2-C3-N4 66°; S2-C3-N4-N5 177°; C3-N4-N5-C6 -47°; N4-N5-C6-N7 -43°; O9-C10-S11-C12 -69°; hydrogen bond N5-H···O13 2.25 Å | 0.00 |
| 2 | C1-S2-C3-N4 -68°; S2-C3-N4-N5 178°; C3-N4-N5-C6 -144°; N4-N5-C6-N7 34°; O9-C10-S11-C12 71°; hydrogen bond N5-H···O14 2.20 Å | 1.21 |
| 3 | C1-S2-C3-N4 177°; S2-C3-N4-N5 -76°; C3-N4-N5-C6 95°; N4-N5-C6-N7 47°; O9-C10-S11-C12 -71°; hydrogen bond N5-H···O13 2.16 Å | 1.80 |
| 4 | C1-S2-C3-N4 -68°; S2-C3-N4-N5 -67°; C3-N4-N5-C6 -70°; N4-N5-C6-N7 147°; O9-C10-S11-C12 -70°; hydrogen bond N4-H···O14 1.97 Å | 1.93 |
| 5 | C1-S2-C3-N4 63°; S2-C3-N4-N5 53°; C3-N4-N5-C6 92°; N4-N5-C6-N7 22°; O9-C10-S11-C12 72°; hydrogen bond N5-H···O14 2.25 Å | 2.29 |

COC[C@](O)(C#N)CS

| conformer | shape | relative energy (kcal/mol) |
| --- | --- | --- |
| 1 | C1-O2-C3-C4 -174°; O2-C3-C4-O5 -178°; C3-C4-O5-H15 168°; C3-C4-C8-S9 -172°; C4-C8-S9-H18 -69° | 0.00 |
| 2 | C1-O2-C3-C4 178°; O2-C3-C4-O5 51°; C3-C4-O5-H15 -42°; C3-C4-C8-S9 59°; C4-C8-S9-H18 67°; hydrogen bond O5-H···O2 2.12 Å | 0.38 |
| 3 | C1-O2-C3-C4 177°; O2-C3-C4-O5 -56°; C3-C4-O5-H15 40°; C3-C4-C8-S9 61°; C4-C8-S9-H18 68°; hydrogen bond O5-H···O2 2.15 Å | 0.74 |
| 4 | C1-O2-C3-C4 -174°; O2-C3-C4-O5 -176°; C3-C4-O5-H15 179°; C3-C4-C8-S9 -171°; C4-C8-S9-H18 89° | 1.85 |
| 5 | C1-O2-C3-C4 176°; O2-C3-C4-O5 51°; C3-C4-O5-H15 -44°; C3-C4-C8-S9 61°; C4-C8-S9-H18 -81°; hydrogen bond O5-H···O2 2.14 Å | 1.97 |

CC(C)(C)C#COC(=O)c1nonc1C(=O)Oc1cnnnc1Br

| conformer | shape | relative energy (kcal/mol) |
| --- | --- | --- |
| 1 | C6-O7-C8-O9 7°; O7-C8-C10-N11 -148°; N13-C14-C15-O16 48°; C14-C15-O17-C18 -160°; C15-O17-C18-C19 -18° | 0.00 |
| 2 | C6-O7-C8-O9 0°; O7-C8-C10-N11 -18°; N13-C14-C15-O16 -53°; C14-C15-O17-C18 173°; C15-O17-C18-C19 -101° | 0.01 |
| 3 | C6-O7-C8-O9 0°; O7-C8-C10-N11 -16°; N13-C14-C15-O16 -55°; C14-C15-O17-C18 173°; C15-O17-C18-C19 -101° | 0.01 |
| 4 | C6-O7-C8-O9 -1°; O7-C8-C10-N11 -34°; N13-C14-C15-O16 143°; C14-C15-O17-C18 -176°; C15-O17-C18-C19 -110° | 0.70 |
| 5 | C6-O7-C8-O9 0°; O7-C8-C10-N11 -29°; N13-C14-C15-O16 -38°; C14-C15-O17-C18 174°; C15-O17-C18-C19 -36° | 0.96 |

CS[C@H]1CC[C@H]2SCOC[C@]2(C)[C@H]1Cl

| conformer | shape | relative energy (kcal/mol) |
| --- | --- | --- |
| 1 | C1-S2-C3-C4 83°; S2 on C3 axial; S7 on C6 equatorial; C10 on C11 equatorial; C12 on C11 axial; Cl14 on C13 equatorial; C5 on C6 equatorial; C12 on C11 axial; C13 on C11 equatorial | 0.00 |
| 2 | C1-S2-C3-C4 -13°; S2 on C3 axial; S7 on C6 equatorial; C10 on C11 equatorial; C12 on C11 axial; Cl14 on C13 equatorial; C5 on C6 equatorial; C12 on C11 axial; C13 on C11 equatorial | 4.24 |
| 3 | C1-S2-C3-C4 82° | 5.36 |
| 4 | C1-S2-C3-C4 177° | 5.78 |
| 5 | C1-S2-C3-C4 -41° | 6.57 |